Calculated positions (Å) and forces (eV/Å, ±0.009), one bond to hydrogen stretched or pressed. Atoms in the order of the SMILES, hydrogens last

molecule,bond,relaxed length (Å),length (Å),"force on H, away from its neighbour (eV/Å)",energy above the relaxed shape (eV)
CS[C@H]1C=CCCC1,C1–H10,1.088,1.001,3.729,0.149
C/N=C(/CN(C)C)B(O)O,C7–H20,1.088,1.306,-3.961,0.528

# CS[C@H]1C=CCCC1

atom x y z Fx Fy Fz
C1 -0.240 2.955 0.945 -0.559 -1.633 3.125
S2 0.852 1.528 1.070 0.020 -0.029 0.039
C3 0.374 0.642 -0.451 -0.003 0.011 -0.003
C4 1.470 -0.335 -0.756 0.032 0.043 -0.015
C5 1.322 -1.657 -0.646 0.006 -0.029 0.003
C6 0.058 -2.316 -0.180 -0.016 0.009 -0.008
C7 -0.883 -1.320 0.486 0.011 0.029 0.012
C8 -0.983 -0.049 -0.347 0.004 -0.032 0.019
H9 0.020 3.627 1.760 -0.024 -0.056 0.038
H10 -0.099 3.430 0.075 0.566 1.746 -3.246
H11 -1.286 2.671 1.047 0.001 -0.026 0.062
H12 0.348 1.402 -1.235 0.001 -0.007 -0.013
H13 2.420 0.081 -1.070 -0.024 -0.013 0.005
H14 2.153 -2.300 -0.910 -0.002 0.005 0.000
H15 -0.436 -2.786 -1.036 -0.004 -0.006 0.000
H16 0.303 -3.127 0.508 0.005 -0.009 0.007
H17 -1.869 -1.763 0.628 0.000 -0.004 -0.003
H18 -0.497 -1.059 1.474 -0.006 -0.005 -0.013
H19 -1.723 0.635 0.071 -0.001 0.004 0.003
H20 -1.314 -0.303 -1.358 -0.007 0.002 -0.010

# C/N=C(/CN(C)C)B(O)O

atom x y z Fx Fy Fz
C1 1.045 -2.418 -1.837 -0.014 -0.007 -0.012
N2 1.214 -1.115 -1.219 -0.001 0.010 0.008
C3 0.581 -0.816 -0.149 -0.026 -0.020 -0.017
C4 0.848 0.576 0.396 0.056 0.055 0.072
N5 -0.393 1.350 0.535 -0.182 0.191 0.012
C6 -0.919 1.702 -0.779 -0.018 0.026 -0.015
C7 -0.154 2.554 1.317 -2.886 1.631 0.237
B8 -0.474 -1.671 0.699 -0.015 -0.039 0.017
O9 -1.430 -1.014 1.395 0.003 0.006 -0.003
O10 -0.399 -3.031 0.768 0.022 0.033 -0.019
H11 0.836 -2.261 -2.895 0.007 0.000 0.013
H12 0.268 -3.039 -1.394 0.004 0.007 0.001
H13 1.996 -2.946 -1.777 0.005 0.004 0.002
H14 1.569 1.080 -0.258 0.003 -0.002 -0.002
H15 1.285 0.489 1.394 0.006 -0.009 -0.011
H16 -0.217 2.336 -1.336 -0.004 -0.005 0.005
H17 -1.102 0.802 -1.361 0.010 -0.021 -0.006
H18 -1.858 2.240 -0.659 0.016 -0.014 0.008
H19 0.201 2.284 2.309 -0.164 0.069 0.048
H20 -1.268 3.225 1.438 3.393 -2.014 -0.349
H21 0.594 3.204 0.843 -0.197 0.106 0.001
H22 -1.322 -0.046 1.247 -0.006 -0.004 0.001
H23 -1.085 -3.376 1.345 -0.011 -0.002 0.012